Conformers, calculated (isolated molecules, atoms numbered as in the SMILES, hydrogens last, ±0.004 eV):

CC(=O)Nc1ccccc1CNc1ccoc1C:

conformer	shape	ΔE (eV)
1	C1-C2-N4-C5 -178°; C2-N4-C5-C6 18°; C9-C10-C11-N12 125°; C10-C11-N12-C13 -67°; C11-N12-C13-C14 71°	0.000
2	C1-C2-N4-C5 175°; C2-N4-C5-C6 -17°; C9-C10-C11-N12 -126°; C10-C11-N12-C13 67°; C11-N12-C13-C14 -70°	0.000
3	C1-C2-N4-C5 174°; C2-N4-C5-C6 -16°; C9-C10-C11-N12 -121°; C10-C11-N12-C13 178°; C11-N12-C13-C14 14°	0.012
4	C1-C2-N4-C5 -179°; C2-N4-C5-C6 19°; C9-C10-C11-N12 122°; C10-C11-N12-C13 -178°; C11-N12-C13-C14 -13°	0.019
5	C1-C2-N4-C5 -2°; C2-N4-C5-C6 46°; C9-C10-C11-N12 121°; C10-C11-N12-C13 -179°; C11-N12-C13-C14 76°	0.085

OCS[C@H]1CCc2[nH]nnc21:

conformer	shape	ΔE (eV)
1	H12-O1-C2-S3 -72°; O1-C2-S3-C4 83°; C2-S3-C4-C5 -179°; hydrogen bond O1-H···N10 2.00 Å	0.000
2	H12-O1-C2-S3 65°; O1-C2-S3-C4 -91°; C2-S3-C4-C5 -88°; hydrogen bond O1-H···N10 2.03 Å	0.076
3	H12-O1-C2-S3 39°; O1-C2-S3-C4 43°; C2-S3-C4-C5 161°; hydrogen bond O1-H···N10 2.14 Å	0.102
4	H12-O1-C2-S3 -56°; O1-C2-S3-C4 -67°; C2-S3-C4-C5 174°	0.118
5	H12-O1-C2-S3 51°; O1-C2-S3-C4 65°; C2-S3-C4-C5 79°	0.135